**Binding of pairs of molecules (calculated, gas phase, best geometry found, against the relaxed molecules far apart, machine-learned potential, ±0.4 kJ/mol)**

pair: energy gained on contact (kJ/mol)
CCCC(C)C with CC: 7.0
FC[C@@H]1CCO1 with c1ccsc1: 16.1
C=CCCSC with COC=O: 19.1
Oc1ccccn1 with BrBr: 36.5